# Enthalpies of homolysis (calculated, isolated molecules, 298.15 K, ±2 kJ/mol)

## COC(O)(CC(N)=O)C1CC1

bond	radicals formed	enthalpy of homolysis (kJ/mol)
N-H	COC(O)(CC([NH])=O)C1CC1 + hydrogen atom, [H]	477
O-H	COC([O])(CC(N)=O)C1CC1 + hydrogen atom, [H]	462
C-H	COC(O)(CC(N)=O)C1[CH]C1 + hydrogen atom, [H]	456
C-H	COC(O)(CC(N)=O)[C]1CC1 + hydrogen atom, [H]	455
C-N	COC(O)(C[C]=O)C1CC1 + amino radical, [NH2]	426
C-O	CO[C](CC(N)=O)C1CC1 + hydroxyl radical, [OH]	425
C-H	COC(O)([CH]C(N)=O)C1CC1 + hydrogen atom, [H]	415
C-C	CO[C](O)CC(N)=O + [CH]1CC1	414
C-H	[CH2]OC(O)(CC(N)=O)C1CC1 + hydrogen atom, [H]	406
C-C	[CH2]C(O)(OC)C1CC1 + N[C]=O	388
C-C	CO[C](O)C1CC1 + [CH2]C(N)=O	373
C-O	methoxy radical, C[O] + NC(=O)C[C](O)C1CC1	371
C-O	methyl radical, [CH3] + NC(=O)CC([O])(O)C1CC1	362

## COC(O)(CC(N)=O)OC(F)(F)F

bond	radicals formed	enthalpy of homolysis (kJ/mol)
C-F	COC(O)(CC(N)=O)O[C](F)F + fluorine atom, [F]	529
N-H	COC(O)(CC([NH])=O)OC(F)(F)F + hydrogen atom, [H]	487
O-H	COC([O])(CC(N)=O)OC(F)(F)F + hydrogen atom, [H]	485
C-O	CO[C](CC(N)=O)OC(F)(F)F + hydroxyl radical, [OH]	442
C-O	COC([O])(O)CC(N)=O + F[C](F)F	440
C-N	COC(O)(C[C]=O)OC(F)(F)F + amino radical, [NH2]	433
C-O	CO[C](O)CC(N)=O + [O]C(F)(F)F	432
C-H	[CH2]OC(O)(CC(N)=O)OC(F)(F)F + hydrogen atom, [H]	416
C-H	COC(O)([CH]C(N)=O)OC(F)(F)F + hydrogen atom, [H]	413
C-C	[CH2]C(O)(OC)OC(F)(F)F + N[C]=O	392
C-O	methoxy radical, C[O] + NC(=O)C[C](O)OC(F)(F)F	390
C-O	methyl radical, [CH3] + NC(=O)CC([O])(O)OC(F)(F)F	382
C-C	CO[C](O)OC(F)(F)F + [CH2]C(N)=O	381